Conformers (computed, gas phase, atoms numbered as in the SMILES, hydrogens last, ±0.1 kcal/mol)

CC(=O)Nc1cc(Cc2ccccc2)n[nH]1:

| conformer | shape | relative energy (kcal/mol) |
| --- | --- | --- |
| 1 | C1-C2-N4-C5 -179°; C2-N4-C5-C6 179°; C6-C7-C8-C9 -62°; C7-C8-C9-C10 -56°; hydrogen bond N16-H···O3 2.08 Å | 0.00 |
| 2 | C1-C2-N4-C5 178°; C2-N4-C5-C6 -180°; C6-C7-C8-C9 -62°; C7-C8-C9-C10 127°; hydrogen bond N16-H···O3 2.07 Å | 0.02 |
| 3 | C1-C2-N4-C5 177°; C2-N4-C5-C6 -179°; C6-C7-C8-C9 58°; C7-C8-C9-C10 60°; hydrogen bond N16-H···O3 2.08 Å | 0.02 |
| 4 | C1-C2-N4-C5 178°; C2-N4-C5-C6 5°; C6-C7-C8-C9 68°; C7-C8-C9-C10 75° | 5.47 |

CC(=O)Nc1cc(Cl)n[nH]1:

| conformer | shape | relative energy (kcal/mol) |
| --- | --- | --- |
| 1 | C1-C2-N4-C5 180°; C2-N4-C5-C6 -179°; hydrogen bond N10-H···O3 2.06 Å | 0.00 |
| 2 | C1-C2-N4-C5 178°; C2-N4-C5-C6 1° | 5.23 |
| 3 | C1-C2-N4-C5 -1°; C2-N4-C5-C6 0° | 6.84 |
| 4 | C1-C2-N4-C5 0°; C2-N4-C5-C6 180° | 7.61 |

CC(=O)Nc1cc(F)[nH]n1:

| conformer | shape | relative energy (kcal/mol) |
| --- | --- | --- |
| 1 | C1-C2-N4-C5 179°; C2-N4-C5-C6 1° | 0.00 |
| 2 | C1-C2-N4-C5 0°; C2-N4-C5-C6 -180° | 3.56 |
| 3 | C1-C2-N4-C5 0°; C2-N4-C5-C6 1° | 3.60 |
| 4 | C1-C2-N4-C5 178°; C2-N4-C5-C6 -179° | 7.42 |

CC(=O)Nc1cc(N)[nH]n1:

| conformer | shape | relative energy (kcal/mol) |
| --- | --- | --- |
| 1 | C1-C2-N4-C5 -179°; C2-N4-C5-C6 -1°; C6-C7-N8-H16 -3° | 0.00 |
| 2 | C1-C2-N4-C5 -1°; C2-N4-C5-C6 179°; C6-C7-N8-H16 -6° | 3.29 |
| 3 | C1-C2-N4-C5 -1°; C2-N4-C5-C6 7°; C6-C7-N8-H16 1° | 3.41 |
| 4 | C1-C2-N4-C5 -175°; C2-N4-C5-C6 172°; C6-C7-N8-H16 -4° | 7.70 |